## Bond dissociation enthalpies (computed, isolated molecules, 298.15 K, ±0.5 kcal/mol)

### NCC1CCC(=O)N1

| bond | radicals formed | bond dissociation enthalpy (kcal/mol) |
| --- | --- | --- |
| C-C | [CH2]N + O=C1CC[CH]N1 | 78.2 |
| C-N | [NH2] + [CH2]C1CCC(=O)N1 | 87.2 |
| C-H | NC[C]1CCC(=O)N1 + [H] | 91.7 |
| C-H | N[CH]C1CCC(=O)N1 + [H] | 91.9 |
| C-H | NCC1C[CH]C(=O)N1 + [H] | 95.5 |
| C-H | NCC1[CH]CC(=O)N1 + [H] | 98.4 |
| N-H | [NH]CC1CCC(=O)N1 + [H] | 100.1 |
| N-H | NCC1CCC(=O)[N]1 + [H] | 108.5 |

### O=C1CCC(C(=O)O)N1

| bond | radicals formed | bond dissociation enthalpy (kcal/mol) |
| --- | --- | --- |
| C-H | O=C1CC[C](C(=O)O)N1 + [H] | 80.6 |
| C-C | O=C1CC[CH]N1 + O=[C]O | 84.5 |
| C-H | O=C1[CH]CC(C(=O)O)N1 + [H] | 95.7 |
| C-H | O=C1C[CH]C(C(=O)O)N1 + [H] | 98.4 |
| C-O | O=[C]C1CCC(=O)N1 + [OH] | 109.1 |
| N-H | O=C1CCC(C(=O)O)[N]1 + [H] | 109.2 |
| O-H | [O]C(=O)C1CCC(=O)N1 + [H] | 110.1 |

### O=C1CCC(CCO)N1

| bond | radicals formed | bond dissociation enthalpy (kcal/mol) |
| --- | --- | --- |
| C-C | O=C1CC[CH]N1 + [CH2]CO | 85.8 |
| C-C | [CH2]C1CCC(=O)N1 + [CH2]O | 88.3 |
| C-H | O=C1CC[C](CCO)N1 + [H] | 91.5 |
| C-H | O=C1CCC(C[CH]O)N1 + [H] | 95.3 |
| C-O | [CH2]CC1CCC(=O)N1 + [OH] | 95.6 |
| C-H | O=C1[CH]CC(CCO)N1 + [H] | 95.8 |
| C-H | O=C1C[CH]C(CCO)N1 + [H] | 98.6 |
| C-H | O=C1CCC([CH]CO)N1 + [H] | 101.8 |
| O-H | [O]CCC1CCC(=O)N1 + [H] | 106.0 |
| N-H | O=C1CCC(CCO)[N]1 + [H] | 108.6 |

### O=C1CCC(CCl)N1

| bond | radicals formed | bond dissociation enthalpy (kcal/mol) |
| --- | --- | --- |
| C-C | O=C1CC[CH]N1 + [CH2]Cl | 83.2 |
| C-Cl | [CH2]C1CCC(=O)N1 + [Cl] | 85.1 |
| C-H | O=C1CC[C](CCl)N1 + [H] | 89.9 |
| C-H | O=C1[CH]CC(CCl)N1 + [H] | 95.6 |
| C-H | O=C1C[CH]C(CCl)N1 + [H] | 98.3 |
| C-H | O=C1CCC([CH]Cl)N1 + [H] | 98.6 |
| N-H | O=C1CCC(CCl)[N]1 + [H] | 109.2 |